## Calculated bond dissociation enthalpies of CS(=O)CC(Cl)CC(=O)O (isolated molecules, 298.15 K, ±0.5 kcal/mol)

bond	radicals formed	bond dissociation enthalpy (kcal/mol)
C-S	[CH3] + O=[S]CC(Cl)CC(=O)O	56.0
C-S	C[S]=O + [CH2]C(Cl)CC(=O)O	55.0
C-C	[CH2]S(C)=O + O=C(O)C[CH]Cl	89.3
C-Cl	CS(=O)C[CH]CC(=O)O + [Cl]	79.5
C-C	CS(=O)C[CH]Cl + [CH2]C(=O)O	83.9
C-C	[CH2]C(Cl)CS(C)=O + O=[C]O	93.6
C-O	CS(=O)CC(Cl)C[C]=O + [OH]	111.5
C-H	[CH2]S(=O)CC(Cl)CC(=O)O + [H]	102.2
C-H	CS(=O)[CH]C(Cl)CC(=O)O + [H]	99.2
C-H	CS(=O)C[C](Cl)CC(=O)O + [H]	93.9
C-H	CS(=O)CC(Cl)[CH]C(=O)O + [H]	96.2
O-H	CS(=O)CC(Cl)CC([O])=O + [H]	112.3